Conformers (calculated, isolated molecules, atoms numbered as in the SMILES, hydrogens last, machine-learned potential, ±0.4 kJ/mol)

**C=C/C=C/c1c[nH]nc1OC(F)(F)F**

| conformer | shape | energy above the lowest (kJ/mol) |
| --- | --- | --- |
| 1 | C1-C2-C3-C4 -180°; C3-C4-C5-C6 180°; N8-C9-O10-C11 1°; C9-O10-C11-F12 180° | 0.0 |
| 2 | C1-C2-C3-C4 180°; C3-C4-C5-C6 172°; N8-C9-O10-C11 82°; C9-O10-C11-F12 -66° | 1.4 |
| 3 | C1-C2-C3-C4 -179°; C3-C4-C5-C6 5°; N8-C9-O10-C11 -89°; C9-O10-C11-F12 -59° | 1.9 |
| 4 | C1-C2-C3-C4 180°; C3-C4-C5-C6 0°; N8-C9-O10-C11 1°; C9-O10-C11-F12 180° | 2.4 |

**C=C/C=C/c1cc(S(N)(=O)=O)ccc1SC(=O)OC**

| conformer | shape | energy above the lowest (kJ/mol) |
| --- | --- | --- |
| 1 | C1-C2-C3-C4 179°; C3-C4-C5-C6 -25°; C6-C7-S8-N9 96°; C7-S8-N9-H26 118°; C13-C14-S15-C16 112° | 0.0 |
| 2 | C1-C2-C3-C4 -180°; C3-C4-C5-C6 22°; C6-C7-S8-N9 90°; C7-S8-N9-H26 117°; C13-C14-S15-C16 108° | 1.2 |
| 3 | C1-C2-C3-C4 179°; C3-C4-C5-C6 -26°; C6-C7-S8-N9 -93°; C7-S8-N9-H26 115°; C13-C14-S15-C16 113° | 3.0 |
| 4 | C1-C2-C3-C4 179°; C3-C4-C5-C6 -26°; C6-C7-S8-N9 91°; C7-S8-N9-H26 115°; C13-C14-S15-C16 114° | 4.2 |
| 5 | C1-C2-C3-C4 179°; C3-C4-C5-C6 -26°; C6-C7-S8-N9 86°; C7-S8-N9-H26 -122°; C13-C14-S15-C16 115° | 4.2 |

**C=C/C=C\c1cc(S(N)(=O)=O)ccc1SC(=O)OC**

| conformer | shape | energy above the lowest (kJ/mol) |
| --- | --- | --- |
| 1 | C1-C2-C3-C4 176°; C3-C4-C5-C6 -51°; C6-C7-S8-N9 -81°; C7-S8-N9-H26 -113°; C13-C14-S15-C16 110° | 0.0 |
| 2 | C1-C2-C3-C4 176°; C3-C4-C5-C6 -47°; C6-C7-S8-N9 -86°; C7-S8-N9-H26 66°; C13-C14-S15-C16 -107° | 1.2 |
| 3 | C1-C2-C3-C4 -176°; C3-C4-C5-C6 48°; C6-C7-S8-N9 86°; C7-S8-N9-H26 115°; C13-C14-S15-C16 109° | 2.2 |
| 4 | C1-C2-C3-C4 -175°; C3-C4-C5-C6 -116°; C6-C7-S8-N9 91°; C7-S8-N9-H26 -116°; C13-C14-S15-C16 68° | 5.6 |
| 5 | C1-C2-C3-C4 43°; C3-C4-C5-C6 47°; C6-C7-S8-N9 95°; C7-S8-N9-H26 -113°; C13-C14-S15-C16 -109° | 12.2 |

**C=CCC(=O)[C@@]1(N(C)CCS)O[C@@]1(CCO)C(F)(F)F**

| conformer | shape | energy above the lowest (kJ/mol) |
| --- | --- | --- |
| 1 | C1-C2-C3-C4 -114°; C2-C3-C4-O5 106°; C3-C4-C6-N7 -96°; C4-C6-N7-C8 64°; C6-N7-C9-C10 -165°; hydrogen bond O16-H···O12 2.14 Å | 0.0 |
| 2 | C1-C2-C3-C4 130°; C2-C3-C4-O5 53°; C3-C4-C6-N7 83°; C4-C6-N7-C8 -77°; C6-N7-C9-C10 60°; hydrogen bond O16-H···O12 2.10 Å | 12.6 |
| 3 | C1-C2-C3-C4 131°; C2-C3-C4-O5 53°; C3-C4-C6-N7 83°; C4-C6-N7-C8 -79°; C6-N7-C9-C10 146°; hydrogen bond O16-H···O12 2.05 Å | 17.7 |
| 4 | C1-C2-C3-C4 131°; C2-C3-C4-O5 -165°; C3-C4-C6-N7 88°; C4-C6-N7-C8 -41°; C6-N7-C9-C10 98° | 22.7 |
| 5 | C1-C2-C3-C4 125°; C2-C3-C4-O5 -16°; C3-C4-C6-N7 84°; C4-C6-N7-C8 -74°; C6-N7-C9-C10 151° | 24.1 |

**C=CCC(=O)[C@@]1(N(C)CCS)O[C@]1(CCO)C(F)(F)F**

| conformer | shape | energy above the lowest (kJ/mol) |
| --- | --- | --- |
| 1 | C1-C2-C3-C4 126°; C2-C3-C4-O5 -3°; C3-C4-C6-N7 -112°; C4-C6-N7-C8 65°; C6-N7-C9-C10 -169°; hydrogen bond O16-H···O12 2.15 Å | 0.0 |
| 2 | C1-C2-C3-C4 126°; C2-C3-C4-O5 -1°; C3-C4-C6-N7 -115°; C4-C6-N7-C8 -72°; C6-N7-C9-C10 68°; hydrogen bond O16-H···O12 2.15 Å | 2.6 |
| 3 | C1-C2-C3-C4 115°; C2-C3-C4-O5 66°; C3-C4-C6-N7 -73°; C4-C6-N7-C8 115°; C6-N7-C9-C10 51°; hydrogen bond O16-H···O5 1.94 Å | 3.5 |
| 4 | C1-C2-C3-C4 127°; C2-C3-C4-O5 12°; C3-C4-C6-N7 -105°; C4-C6-N7-C8 68°; C6-N7-C9-C10 -169° | 4.7 |
| 5 | C1-C2-C3-C4 -123°; C2-C3-C4-O5 -37°; C3-C4-C6-N7 74°; C4-C6-N7-C8 -79°; C6-N7-C9-C10 59° | 7.8 |

**C=CCC(=O)[C@@H]1[C@@H](Cl)[C@@H](C(=O)O)[C@]2(NC(C)=O)CCS[C@H]12**

| conformer | shape | energy above the lowest (kJ/mol) |
| --- | --- | --- |
| 1 | C1-C2-C3-C4 126°; C2-C3-C4-O5 14°; C3-C4-C6-C7 -155°; C7-C9-C10-O11 61°; C9-C10-O12-H30 178° | 0.0 |
| 2 | C1-C2-C3-C4 -125°; C2-C3-C4-O5 10°; C3-C4-C6-C7 -153°; C7-C9-C10-O11 60°; C9-C10-O12-H30 178° | 0.6 |
| 3 | C1-C2-C3-C4 -111°; C2-C3-C4-O5 -173°; C3-C4-C6-C7 -163°; C7-C9-C10-O11 64°; C9-C10-O12-H30 178° | 1.9 |
| 4 | C1-C2-C3-C4 113°; C2-C3-C4-O5 137°; C3-C4-C6-C7 -159°; C7-C9-C10-O11 108°; C9-C10-O12-H30 176°; hydrogen bond N14-H···O11 2.02 Å | 6.5 |
| 5 | C1-C2-C3-C4 120°; C2-C3-C4-O5 80°; C3-C4-C6-C7 -170°; C7-C9-C10-O11 107°; C9-C10-O12-H30 176°; hydrogen bond N14-H···O11 1.99 Å | 7.2 |